Acidities (calculated, isolated molecules, 298.15 K, machine-learned potential, ±1.9 kJ/mol):

**OC1COOC1**

ion formed   atom  deprotonation enthalpy (kJ/mol)
[O-]C1COOC1  O     1520.7

**CC1(CO)CCCO1**

ion formed       atom  deprotonation enthalpy (kJ/mol)
CC1(C[O-])CCCO1  O     1564.5

**O=C(CS)NCF**

ion formed      atom  deprotonation enthalpy (kJ/mol)
O=C(C[S-])NCF   S     1404.7
O=C(CS)[N-]CF   N     1444.7
O=C([CH-]S)NCF  C     1483.7

**N#CCNC(=O)C(N)F**

ion formed           atom  deprotonation enthalpy (kJ/mol)
N#CC[N-]C(=O)C(N)F   N     1408.2
N#C[CH-]NC(=O)C(N)F  C     1505.7
N#CCNC(=O)[C-](N)F   C     1536.2

**CC(=O)OCC(O)CF**

ion formed           atom  deprotonation enthalpy (kJ/mol)
[CH2-]C(=O)OCC(O)CF  C     1495.9
CC(=O)OCC([O-])CF    O     1521.6